## Reaction energies (calculated, gas phase, 298.15 K, machine-learned potential, ±3 kJ/mol)

reaction: type, ΔH (kJ/mol), ΔG (kJ/mol), log10 K
CC(C)N1CCNCC1 + methane (C) → ethane (CC) + CCN1CCNCC1: exchange of groups with methane, 14.2, 9.7, -1.7
CC(C)N1CCNCC1 + chlorine (ClCl) → CC(CCl)N1CCNCC1 + hydrogen chloride (Cl): chlorination of a saturated carbon, -117.2, -115.8, 20.3
c1nc2nnncc2s1 + nitric acid (O[N+](=O)[O-]) → O=[N+]([O-])c1nnnc2ncsc12 + water (O): nitration of the aromatic ring with nitric acid, -101.5, -95.6, 16.8
c1nc2nnncc2s1 + chlorine (ClCl) → Clc1nnnc2ncsc12 + hydrogen chloride (Cl): chlorination of the aromatic ring, -122.6, -120.6, 21.1
N#CCNC(C(N)=O)C(=O)O → N#CCNCC(N)=O + carbon dioxide (O=C=O): loss of carbon dioxide, -17.5, -66.5, 11.7
N#CCNC(C(N)=O)C(=O)O + methanol (CO) → COC(=O)C(NCC#N)C(N)=O + water (O): esterification with methanol, -7.4, -5.4, 0.9
O=S(=O)(NCCl)c1cccc(C2CC2)c1 + water (O) → O=S(=O)(NCO)c1cccc(C2CC2)c1 + hydrogen chloride (Cl): exchange of chlorine for hydroxyl, 3.8, 7.1, -1.2
O=S(=O)(NCCl)c1cccc(C2CC2)c1 + hydrogen ([H][H]) → CC(C)c1cccc(S(=O)(=O)NCCl)c1: opening of the three-membered ring with hydrogen, -154.8, -121.6, 21.3
Brc1cc2ccc(C3CC3)cc2o1 + chlorine (ClCl) → ClC1CC1c1ccc2cc(Br)oc2c1 + hydrogen chloride (Cl): chlorination of a saturated carbon, -115.7, -113.3, 19.8
Brc1cc2ccc(C3CC3)cc2o1 + chlorine (ClCl) → Clc1c(Br)oc2cc(C3CC3)ccc12 + hydrogen chloride (Cl): chlorination of the aromatic ring, -109.7, -107.5, 18.8
O=C(O)c1cccc(C2CC2)n1 + chlorine (ClCl) → O=C(O)c1cc(Cl)cc(C2CC2)n1 + hydrogen chloride (Cl): chlorination of the aromatic ring, -119.7, -117.7, 20.6
O=C(O)c1cccc(C2CC2)n1 + hydrogen ([H][H]) → CCCc1cccc(C(=O)O)n1: opening of the three-membered ring with hydrogen, -144.0, -111.5, 19.5
CC1C(=O)OCC1CF + chlorine (ClCl) → O=C1OCC(CF)C1CCl + hydrogen chloride (Cl): chlorination of a saturated carbon, -114.8, -111.9, 19.6
CC1C(=O)OCC1CF + methane (C) → CC1COC(=O)C1C + fluoromethane (CF): exchange of groups with methane, 19.7, 14.6, -2.6
COOC(=O)CCO + methane (C) → CCC(=O)OOC + methanol (CO): exchange of groups with methane, 30.0, 19.1, -3.3
COOC(=O)CCO → C=CC(=O)OOC + water (O): loss of water, 44.3, -3.0, 0.5
OCC(CC1CCC1)C1CCC1 → C=C(CC1CCC1)C1CCC1 + water (O): loss of water, 26.0, -19.8, 3.5
OCC(CC1CCC1)C1CCC1 + methane (C) → CC(CO)C1CCC1 + methylcyclobutane (CC1CCC1): exchange of groups with methane, 10.7, 0.8, -0.1
CCOC(=O)C(C)N + chlorine (ClCl) → CC(N)C(=O)OCCCl + hydrogen chloride (Cl): chlorination of a saturated carbon, -114.1, -111.0, 19.5
CCOC(=O)C(C)N + chlorine (ClCl) → CC(Cl)OC(=O)C(C)N + hydrogen chloride (Cl): chlorination of a saturated carbon, -123.8, -121.9, 21.4
C#CCC(=S)OC + methane (C) → propyne (C#CC) + COC(C)=S: exchange of groups with methane, -5.3, -11.3, 2.0
C#CCC(=S)OC + methane (C) → acetylene (C#C) + CCC(=S)OC: exchange of groups with methane, 17.0, 16.9, -3.0
CCC(=O)NCC(F)(F)F + chlorine (ClCl) → CCC(=O)NC(Cl)C(F)(F)F + hydrogen chloride (Cl): chlorination of a saturated carbon, -110.7, -107.4, 18.8
CCC(=O)NCC(F)(F)F + water (O) → propionic acid (CCC(=O)O) + NCC(F)(F)F: hydrolysis of the C(=O)-N bond, 12.3, 7.2, -1.3